Conformers, calculated (isolated molecules, atoms numbered as in the SMILES, hydrogens last, from a machine-learned potential, ±0.4 kJ/mol)

**N#CCO/C=C\CN**

| conformer | shape | relative energy (kJ/mol) |
| --- | --- | --- |
| 1 | C2-C3-O4-C5 -70°; C3-O4-C5-C6 114°; C5-C6-C7-N8 -121°; C6-C7-N8-H15 71° | 0.00 |
| 2 | C2-C3-O4-C5 70°; C3-O4-C5-C6 -149°; C5-C6-C7-N8 117°; C6-C7-N8-H15 60° | 1.79 |
| 3 | C2-C3-O4-C5 68°; C3-O4-C5-C6 167°; C5-C6-C7-N8 -132°; C6-C7-N8-H15 67° | 2.46 |
| 4 | C2-C3-O4-C5 69°; C3-O4-C5-C6 -159°; C5-C6-C7-N8 -114°; C6-C7-N8-H15 -61° | 3.05 |
| 5 | C2-C3-O4-C5 177°; C3-O4-C5-C6 172°; C5-C6-C7-N8 129°; C6-C7-N8-H15 177° | 6.59 |

**N#CCO/C=C/[N+](=O)[O-]**

| conformer | shape | relative energy (kJ/mol) |
| --- | --- | --- |
| 1 | C2-C3-O4-C5 -71°; C3-O4-C5-C6 2°; C5-C6-N7-O8 178° | 0.00 |
| 2 | C2-C3-O4-C5 180°; C3-O4-C5-C6 0°; C5-C6-N7-O8 1° | 2.10 |
| 3 | C2-C3-O4-C5 71°; C3-O4-C5-C6 -175°; C5-C6-N7-O8 -180° | 5.62 |
| 4 | C2-C3-O4-C5 180°; C3-O4-C5-C6 179°; C5-C6-N7-O8 180° | 9.27 |